## Enthalpies of isomers (calculated, isolated molecules, 298.15 K, from a machine-learned potential, ±0.4 kcal/mol)

### C12H24N3O3P

| isomer | ΔH relative to the lowest isomer listed (kcal/mol) |
| --- | --- |
| CCN([C@@H](OC)[P@@](C)COC)[C@@H](N)c1conc1C | 2.3 |
| CCN([C@@H](N)c1conc1C)[C@H](OC)[P@@](C)COC | 1.4 |
| CCN([C@@H](N)c1conc1C)[C@H](OC)[P@](C)COC | 0.7 |
| CCN([C@@H](OC)[P@](C)COC)[C@@H](N)c1conc1C | 0.0 |

### C8H10N2O2

| isomer | ΔH relative to the lowest isomer listed (kcal/mol) |
| --- | --- |
| CC(=O)Nc1nc(C2CC2)co1 | 28.3 |
| CC(=O)Nc1coc(C2CC2)n1 | 25.9 |
| CC(C)c1cc(C=O)nc(O)n1 | 7.2 |
| CCc1cc(O)nc(C(C)=O)n1 | 3.5 |
| CCc1ccnc(OC(C)=O)n1 | 3.3 |
| CC(C)c1ccnc(C(=O)O)n1 | 0.0 |